## Reaction enthalpies from bond strengths, computed (isolated molecules, 298.15 K, bond dissociation enthalpies in kJ/mol, ±2 kJ/mol)

NCC1CCC(S)C1 + N -> NN + CC1CCC(S)C1; broken N-C in NCC1CCC(S)C1 359.5, N-H in N 448.6; formed N-N in NN 273.5, C-H in CC1CCC(S)C1 424.6; ΔH 808.1 - 698.1 = 110.0 kJ/mol

CC(=O)C[SiH2]C(=O)O + S -> O=C(O)[SiH2]CS + CC=O; broken C-C in CC(=O)C[SiH2]C(=O)O 348.6, S-H in S 380.5; formed C-S in O=C(O)[SiH2]CS 304.9, C-H in CC=O 372.9; ΔH 729.1 - 677.8 = 51.3 kJ/mol

FC(F)(F)c1cccc(C2CC2)n1 + OO -> Oc1cccc(C2CC2)n1 + OC(F)(F)F; broken C-C in FC(F)(F)c1cccc(C2CC2)n1 445.7, O-O in OO 209.5; formed C-O in Oc1cccc(C2CC2)n1 480.1, C-O in OC(F)(F)F 479.6; ΔH 655.2 - 959.7 = -304.5 kJ/mol

N#CCC#N + ClCl -> Cl + N#CC(Cl)C#N; broken H-C in N#CCC#N 370.1, Cl-Cl in ClCl 242.0; formed H-Cl in Cl 431.1, C-Cl in N#CC(Cl)C#N 252.9; ΔH 612.1 - 684.0 = -71.9 kJ/mol